Conformers, computed (gas phase, atoms numbered as in the SMILES, hydrogens last, machine-learned potential, ±0.1 kcal/mol)

CNc1ccc2ccccc2c1C(=O)O

conformer: shape | ΔE (kcal/mol)
- 1: C1-N2-C3-C4 1°; C11-C12-C13-O14 167°; C12-C13-O15-H26 -178°; hydrogen bond N2-H···O14 1.79 Å | 0.00
- 2: C1-N2-C3-C4 9°; C11-C12-C13-O14 29°; C12-C13-O15-H26 -179° | 2.51
- 3: C1-N2-C3-C4 -101°; C11-C12-C13-O14 30°; C12-C13-O15-H26 -15° | 5.54

C[Si](C)(C)CC(=O)O/N=C/c1cccs1

- 1: C1-Si2-C5-C6 -62°; Si2-C5-C6-O7 87°; C5-C6-O8-N9 -1°; C6-O8-N9-C10 179°; N9-C10-C11-C12 -178° | 0.00
- 2: C1-Si2-C5-C6 -156°; Si2-C5-C6-O7 -89°; C5-C6-O8-N9 -2°; C6-O8-N9-C10 179°; N9-C10-C11-C12 178° | 0.20
- 3: C1-Si2-C5-C6 55°; Si2-C5-C6-O7 81°; C5-C6-O8-N9 173°; C6-O8-N9-C10 176°; N9-C10-C11-C12 180° | 0.54
- 4: C1-Si2-C5-C6 62°; Si2-C5-C6-O7 -87°; C5-C6-O8-N9 2°; C6-O8-N9-C10 -174°; N9-C10-C11-C12 2° | 1.75

C[Si](C)(C)CC(=O)O/N=C\c1cccs1

- 1: C1-Si2-C5-C6 172°; Si2-C5-C6-O7 83°; C5-C6-O8-N9 173°; C6-O8-N9-C10 -179°; N9-C10-C11-C12 179° | 0.00
- 2: C1-Si2-C5-C6 65°; Si2-C5-C6-O7 -85°; C5-C6-O8-N9 7°; C6-O8-N9-C10 -175°; N9-C10-C11-C12 0° | 1.29
- 3: C1-Si2-C5-C6 -116°; Si2-C5-C6-O7 98°; C5-C6-O8-N9 2°; C6-O8-N9-C10 179°; N9-C10-C11-C12 0° | 1.56
- 4: C1-Si2-C5-C6 66°; Si2-C5-C6-O7 87°; C5-C6-O8-N9 177°; C6-O8-N9-C10 -176°; N9-C10-C11-C12 -2° | 2.11

C#C/C=N/C(=O)Cc1ccc(OC)cc1

- 1: C3-N4-C5-O6 -71°; N4-C5-C7-C8 -73°; C5-C7-C8-C9 104°; C10-C11-O12-C13 -1° | 0.00
- 2: C3-N4-C5-O6 71°; N4-C5-C7-C8 74°; C5-C7-C8-C9 -98°; C10-C11-O12-C13 179° | 0.03
- 3: C3-N4-C5-O6 58°; N4-C5-C7-C8 69°; C5-C7-C8-C9 -95°; C10-C11-O12-C13 -180° | 0.04

C#C/C=N\C(=O)Cc1ccc(OC)cc1

- 1: C3-N4-C5-O6 -81°; N4-C5-C7-C8 -81°; C5-C7-C8-C9 98°; C10-C11-O12-C13 0° | 0.00
- 2: C3-N4-C5-O6 80°; N4-C5-C7-C8 80°; C5-C7-C8-C9 -96°; C10-C11-O12-C13 -179° | 0.23